Calculated electron affinities of radicals (isolated molecules, 298.15 K, ±0.6 kcal/mol):

radical: anion; electron affinity (kcal/mol)
O=C1[C](Cc2ccccc2)CCC1c1ccco1: O=C1[C-](Cc2ccccc2)CCC1c1ccco1; 46.8
O=C1[C](c2ccco2)CCC1Cc1ccccc1: O=C1[C-](c2ccco2)CCC1Cc1ccccc1; 45.3
O=C1[C](Cl)CCC1C(F)F: O=C1[C-](Cl)CCC1C(F)F; 53.5
O=C1[C](C(F)F)CCC1Cl: O=C1[C-](C(F)F)CCC1Cl; 64.1
O=C1[C](Cl)CCC1c1cccs1: O=C1[C-](Cl)CCC1c1cccs1; 50.3
O=C1[C](c2cccs2)CCC1Cl: O=C1[C-](c2cccs2)CCC1Cl; 50.8
O=C1[C](OC(F)(F)F)CCC1c1cccs1: O=C1[C-](OC(F)(F)F)CCC1c1cccs1; 55.7
O=C1[C](c2cccs2)CCC1OC(F)(F)F: O=C1[C-](c2cccs2)CCC1OC(F)(F)F; 54.3